**Calculated isomers (isolated molecules, 298.15 K)**

**C7H11NO (±0.19 kcal/mol)**

isomer,ΔH relative to the lowest isomer listed (kcal/mol)
CC#CCO/C=C\CN,1.2
CC#CCO/C=C/CN,0.0

**C13H10ClF3 (±0.3 kcal/mol)**

isomer,ΔH relative to the lowest isomer listed (kcal/mol)
FC(F)(F)c1ccc([C@H]2C=C[C@H](Cl)C=C2)cc1,0.5
FC(F)(F)c1ccc([C@H]2C=C[C@@H](Cl)C=C2)cc1,0.0

**C10H19NO3 (±0.2 kcal/mol)**

isomer,ΔH relative to the lowest isomer listed (kcal/mol)
CN(C)[C@@H]1CC[C@H](C(=O)O)[C@@H](CO)C1,2.6
CN(C)[C@@H]1CC[C@@H](C(=O)O)[C@@H](CO)C1,2.1
CN(C)[C@@H]1CC[C@H](C(=O)O)[C@H](CO)C1,1.3
CN(C)[C@@H]1CC[C@@H](C(=O)O)[C@H](CO)C1,0.0

**C8H12N2O3S (±0.2 kcal/mol)**

isomer,ΔH relative to the lowest isomer listed (kcal/mol)
C/C=C\[C@@H](SC)[C@@H](O)Oc1nnco1,1.4
C/C=C\[C@@H](SC)[C@H](O)Oc1nnco1,1.1
C/C=C/[C@@H](SC)[C@H](O)Oc1nnco1,0.3
C/C=C/[C@@H](SC)[C@@H](O)Oc1nnco1,0.0

**C7H8N2O2 (±0.2 kcal/mol)**

isomer,ΔH relative to the lowest isomer listed (kcal/mol)
CO/C(=N\O)c1ccccn1,3.9
CO/C(=N/O)c1ccccn1,0.0

**C8H17N (±0.19 kcal/mol)**

isomer,ΔH relative to the lowest isomer listed (kcal/mol)
CC(C)C/C=C\CCN,1.1
CC(C)C/C=C/CCN,0.0

**C14H27N5O (±0.3 kcal/mol)**

isomer,ΔH relative to the lowest isomer listed (kcal/mol)
C(=C/N1CC[C@@H]2CCNC[C@@H]2C1)/ONC1NCCCN1,8.4
C(=C\N1CC[C@@H]2CCNC[C@H]2C1)/ONC1NCCCN1,2.2
C(=C/N1CC[C@@H]2CCNC[C@H]2C1)/ONC1NCCCN1,0.8
C(=C\N1CC[C@@H]2CCNC[C@@H]2C1)/ONC1NCCCN1,0.0

**C9H12O3 (±0.5 kcal/mol)**

isomer,ΔH relative to the lowest isomer listed (kcal/mol)
C#CCCOC(=O)/C=C/COC,50.7
C#CC/C=C/C(=O)OCCCO,37.1
CC(=O)O/C=C/C(=O)CC1CC1,16.3
C=C(C)CC(=O)/C=C\CC(=O)O,0.0